# Calculated conformers (isolated molecules, atoms numbered as in the SMILES, hydrogens last, ±0.004 eV)

## CC#C/C=C/[C@@H](O)B(O)O

conformer: shape, ΔE (eV)
- 1: C4-C5-C6-O7 -11°; C5-C6-O7-H17 -56°; C5-C6-B8-O9 -118°; C6-B8-O9-H18 -1°; C6-B8-O10-H19 -179°; hydrogen bond O9-H···O7 2.13 Å, 0.000
- 2: C4-C5-C6-O7 129°; C5-C6-O7-H17 -58°; C5-C6-B8-O9 49°; C6-B8-O9-H18 -5°; C6-B8-O10-H19 2°; hydrogen bond O10-H···O7 2.13 Å, 0.088
- 3: C4-C5-C6-O7 131°; C5-C6-O7-H17 -58°; C5-C6-B8-O9 35°; C6-B8-O9-H18 -6°; C6-B8-O10-H19 -178°, 0.214
- 4: C4-C5-C6-O7 132°; C5-C6-O7-H17 113°; C5-C6-B8-O9 71°; C6-B8-O9-H18 -178°; C6-B8-O10-H19 180°; hydrogen bond O7-H···O10 2.16 Å, 0.318
- 5: C4-C5-C6-O7 129°; C5-C6-O7-H17 -55°; C5-C6-B8-O9 -84°; C6-B8-O9-H18 178°; C6-B8-O10-H19 -175°, 0.353

19
CC#C/C=C/[C@@H](O)B(O)O conformer 1, 0.000 eV
C -0.19 -0.66 4.39
C 0.11 -0.53 2.97
C 0.36 -0.41 1.79
C 0.67 -0.30 0.41
C 0.14 0.64 -0.39
C 0.45 0.78 -1.85
O 1.53 -0.05 -2.28
B -0.81 0.34 -2.72
O -0.73 -0.71 -3.57
O -1.97 1.05 -2.59
H -0.35 -1.71 4.66
H -1.09 -0.11 4.65
H 0.62 -0.28 5.00
H 1.35 -1.03 -0.00
H -0.56 1.36 0.01
H 0.67 1.83 -2.06
H 2.30 0.16 -1.74
H 0.16 -1.07 -3.55
H -2.67 0.70 -3.14

19
CC#C/C=C/[C@@H](O)B(O)O conformer 2, 0.088 eV
C 3.23 -2.69 1.43
C 2.04 -1.87 1.20
C 1.07 -1.18 1.00
C -0.10 -0.40 0.80
C -0.18 0.64 -0.05
C -1.44 1.41 -0.29
O -1.24 2.82 -0.15
B -2.02 1.18 -1.76
O -2.17 -0.06 -2.29
O -2.39 2.24 -2.51
H 2.94 -3.70 1.72
H 3.84 -2.26 2.21
H 3.83 -2.76 0.52
H -0.98 -0.67 1.38
H 0.69 0.94 -0.62
H -2.20 1.06 0.42
H -0.91 2.99 0.74
H -1.82 -0.75 -1.72
H -2.21 3.05 -2.03

19
CC#C/C=C/[C@@H](O)B(O)O conformer 3, 0.214 eV
C 0.15 -0.46 -4.40
C 0.21 -0.05 -3.00
C 0.26 0.28 -1.83
C 0.34 0.70 -0.47
C -0.49 0.27 0.49
C -0.36 0.67 1.93
O -1.61 1.10 2.47
B 0.22 -0.51 2.82
O 1.16 -1.37 2.31
O -0.17 -0.64 4.11
H 0.61 0.29 -5.04
H -0.89 -0.58 -4.71
H 0.66 -1.40 -4.55
H 1.12 1.41 -0.23
H -1.29 -0.42 0.25
H 0.38 1.48 1.99
H -1.92 1.84 1.94
H 1.33 -1.23 1.38
H 0.28 -1.38 4.54

19
CC#C/C=C/[C@@H](O)B(O)O conformer 4, 0.318 eV
C -4.27 -0.01 1.47
C -2.84 0.17 1.26
C -1.66 0.32 1.08
C -0.26 0.52 0.89
C 0.55 -0.38 0.31
C 2.01 -0.14 0.05
O 2.77 -1.26 0.49
B 2.24 0.19 -1.48
O 1.81 1.39 -1.96
O 2.87 -0.77 -2.22
H -4.55 -1.06 1.34
H -4.85 0.58 0.76
H -4.56 0.29 2.47
H 0.15 1.46 1.24
H 0.15 -1.33 -0.03
H 2.32 0.73 0.64
H 3.16 -1.68 -0.28
H 1.94 1.54 -2.89
H 3.01 -0.58 -3.15

## CC#C/C=C\[C@@H](O)B(O)O

- 1: C4-C5-C6-O7 158°; C5-C6-O7-H17 126°; C5-C6-B8-O9 60°; C6-B8-O9-H18 -1°; C6-B8-O10-H19 -179°; hydrogen bond O7-H···O10 2.13 Å, 0.000
- 2: C4-C5-C6-O7 159°; C5-C6-O7-H17 -65°; C5-C6-B8-O9 -121°; C6-B8-O9-H18 0°; C6-B8-O10-H19 -1°; hydrogen bond O9-H···O7 2.12 Å, 0.005
- 3: C4-C5-C6-O7 158°; C5-C6-O7-H17 -64°; C5-C6-B8-O9 -122°; C6-B8-O9-H18 0°; C6-B8-O10-H19 -1°; hydrogen bond O9-H···O7 2.12 Å, 0.006
- 4: C4-C5-C6-O7 140°; C5-C6-O7-H17 117°; C5-C6-B8-O9 -112°; C6-B8-O9-H18 -180°; C6-B8-O10-H19 -178°; hydrogen bond O7-H···O9 2.14 Å, 0.315
- 5: C4-C5-C6-O7 -40°; C5-C6-O7-H17 65°; C5-C6-B8-O9 75°; C6-B8-O9-H18 -177°; C6-B8-O10-H19 177°, 0.345

19
CC#C/C=C\[C@@H](O)B(O)O conformer 1, 0.000 eV
C -3.11 1.34 -0.53
C -2.04 0.39 -0.83
C -1.17 -0.41 -1.08
C -0.11 -1.33 -1.37
C 0.89 -1.58 -0.52
C 1.06 -0.95 0.83
O 1.89 -1.79 1.64
B 1.61 0.54 0.73
O 0.97 1.53 0.07
O 2.79 0.79 1.36
H -4.08 0.86 -0.63
H -3.08 2.19 -1.20
H -3.02 1.71 0.49
H -0.14 -1.82 -2.33
H 1.67 -2.28 -0.81
H 0.06 -0.90 1.30
H 2.61 -1.25 1.97
H 0.15 1.25 -0.34
H 3.07 1.70 1.27

19
CC#C/C=C\[C@@H](O)B(O)O conformer 2, 0.005 eV
C -2.51 -1.87 -1.45
C -1.93 -1.09 -0.35
C -1.45 -0.45 0.55
C -0.84 0.29 1.61
C 0.27 1.03 1.43
C 0.98 1.19 0.13
O 1.79 2.38 0.12
B 1.96 -0.03 -0.18
O 3.28 0.20 -0.36
O 1.51 -1.31 -0.29
H -1.75 -2.14 -2.17
H -3.28 -1.29 -1.95
H -2.96 -2.78 -1.07
H -1.28 0.20 2.60
H 0.71 1.53 2.29
H 0.24 1.24 -0.68
H 1.22 3.15 0.19
H 3.46 1.14 -0.28
H 0.56 -1.38 -0.15

19
CC#C/C=C\[C@@H](O)B(O)O conformer 3, 0.006 eV
C 1.68 1.42 2.66
C 1.05 0.30 1.96
C 0.53 -0.63 1.39
C -0.11 -1.70 0.69
C -0.46 -1.62 -0.60
C -0.21 -0.43 -1.48
O -0.22 -0.79 -2.86
B -1.32 0.71 -1.28
O -2.05 1.12 -2.35
O -1.55 1.30 -0.08
H 1.74 1.22 3.72
H 1.10 2.33 2.51
H 2.68 1.59 2.27
H -0.36 -2.59 1.26
H -0.99 -2.44 -1.06
H 0.76 0.01 -1.20
H 0.51 -1.39 -3.03
H -1.77 0.63 -3.13
H -0.99 0.94 0.61

19
CC#C/C=C\[C@@H](O)B(O)O conformer 4, 0.315 eV
C -3.18 1.28 -1.34
C -1.81 0.79 -1.49
C -0.68 0.38 -1.61
C 0.66 -0.09 -1.76
C 1.32 -0.79 -0.82
C 0.77 -1.16 0.53
O 1.18 -2.49 0.86
B 1.22 -0.10 1.61
O 2.10 -0.55 2.56
O 0.73 1.17 1.54
H -3.36 1.59 -0.31
H -3.36 2.13 -1.99
H -3.90 0.50 -1.59
H 1.15 0.13 -2.70
H 2.33 -1.12 -1.02
H -0.32 -1.13 0.47
H 1.73 -2.44 1.64
H 2.37 0.09 3.23
H 1.06 1.78 2.20